**Calculated geometry and vibrations (isolated molecules, Å, at the energy minimum)**

**CSc1c(/C(=N\O)C(C)=O)c(NN)cc2c([P@@](C)CF)noc12, C13H16FN4O3PS**

39
C13H16FN4O3PS
C -2.143 -3.068 1.034
S -2.666 -1.686 -0.009
C -1.185 -0.736 -0.003
C -0.500 -0.467 -1.186
C -0.972 -1.160 -2.408
N -1.449 -0.621 -3.468
O -1.480 0.775 -3.378
C -0.873 -2.666 -2.452
C -1.654 -3.388 -3.510
O -0.168 -3.235 -1.648
C 0.670 0.341 -1.207
N 1.319 0.513 -2.440
N 2.361 1.472 -2.428
C 1.183 0.860 -0.029
C 0.503 0.578 1.160
C 0.676 0.910 2.550
P 2.071 1.793 3.314
C 1.917 3.416 2.469
C 1.307 2.211 4.935
F 0.203 3.045 4.835
N -0.275 0.385 3.277
O -1.137 -0.318 2.413
C -0.651 -0.185 1.161
H -2.995 -3.742 1.090
H -1.299 -3.572 0.571
H -1.892 -2.715 2.030
H -1.920 1.023 -4.196
H -1.458 -4.452 -3.423
H -2.716 -3.185 -3.379
H -1.376 -3.028 -4.499
H 0.653 0.666 -3.184
H 2.015 2.380 -2.716
H 3.061 1.171 -3.090
H 2.090 1.442 -0.057
H 0.916 3.828 2.565
H 2.169 3.300 1.417
H 2.637 4.101 2.915
H 0.999 1.292 5.431
H 2.055 2.722 5.542

Harmonic vibrations (cm^-1): 24, 34, 42, 56, 70, 79, 83, 100, 103, 125, 128, 134, 149, 162, 166, 177, 184, 185, 203, 221, 232, 240, 260, 270, 306, 326, 367, 388, 391, 396, 422, 448, 458, 474, 515, 536, 556, 568, 599, 618, 641, 670, 684, 713, 725, 729, 740, 778, 789, 834, 857, 883, 901, 907, 920, 936, 942, 972, 979, 989, 1004, 1014, 1044, 1051, 1078, 1140, 1192, 1242, 1266, 1272, 1301, 1322, 1324, 1338, 1352, 1353, 1365, 1385, 1400, 1430, 1464, 1470, 1470, 1472, 1474, 1478, 1479, 1496, 1506, 1547, 1628, 1651, 1680, 1684, 1758, 3047, 3051, 3057, 3058, 3125, 3134, 3134, 3150, 3152, 3159, 3169, 3233, 3470, 3546, 3591, 3822
Zero-point energy: 182.2 kcal/mol
Entropy at 298.15 K (vibrations below 60 cm^-1 counted as 60): 702.0 J/(mol K)
Rotational constants (GHz): 0.387, 0.139, 0.114

**CSc1c(C(=O)O)cccc1C(F)(F)F, C9H7F3O2S**

22
C9H7F3O2S
C -0.170 2.288 1.466
S -0.309 0.546 1.933
C -0.027 -0.209 0.342
C 1.252 -0.283 -0.236
C 2.553 0.233 0.349
O 3.505 0.421 -0.361
O 2.638 0.433 1.664
C 1.404 -0.881 -1.489
C 0.325 -1.426 -2.159
C -0.940 -1.362 -1.593
C -1.119 -0.751 -0.359
C -2.522 -0.677 0.199
F -2.921 0.589 0.380
F -3.406 -1.239 -0.632
F -2.638 -1.310 1.368
H -0.323 2.859 2.379
H 0.815 2.507 1.063
H -0.947 2.533 0.747
H 1.761 0.313 2.079
H 2.397 -0.907 -1.913
H 0.464 -1.900 -3.120
H -1.791 -1.778 -2.108

Harmonic vibrations (cm^-1): 39, 50, 79, 102, 138, 157, 160, 169, 249, 275, 292, 302, 359, 375, 393, 475, 494, 523, 548, 599, 618, 679, 708, 725, 730, 754, 777, 784, 845, 853, 969, 986, 1000, 1019, 1069, 1102, 1149, 1158, 1189, 1203, 1217, 1288, 1307, 1347, 1359, 1408, 1454, 1476, 1485, 1495, 1622, 1632, 1804, 3055, 3155, 3161, 3205, 3223, 3233, 3466
Zero-point energy: 93.6 kcal/mol
Entropy at 298.15 K (vibrations below 60 cm^-1 counted as 60): 490.0 J/(mol K)
Rotational constants (GHz): 0.876, 0.434, 0.323

**CSc1c(C(C)(C)C)nc(C)c(C(N)(F)F)c1C(C)=O, C14H20F2N2OS**

40
C14H20F2N2OS
C 1.564 -1.785 -2.188
S -0.212 -1.681 -1.859
C -0.199 -0.461 -0.564
C -0.258 -0.741 0.817
C -0.562 -2.116 1.418
C 0.551 -3.118 1.088
C -1.912 -2.625 0.897
C -0.659 -2.014 2.941
N -0.045 0.235 1.701
C 0.174 1.500 1.326
C 0.508 2.443 2.445
C 0.099 1.878 -0.017
C 0.270 3.313 -0.459
N 1.604 3.628 -0.749
F -0.188 4.183 0.474
F -0.576 3.535 -1.539
C -0.069 0.870 -0.965
C 0.002 1.162 -2.448
C -1.264 1.150 -3.254
O 1.083 1.435 -2.932
H 1.958 -0.814 -2.476
H 2.087 -2.168 -1.315
H 1.676 -2.484 -3.015
H 0.368 -4.045 1.632
H 1.521 -2.731 1.403
H 0.589 -3.351 0.027
H -2.146 -3.577 1.376
H -1.907 -2.782 -0.179
H -2.707 -1.919 1.145
H -0.918 -2.997 3.335
H 0.284 -1.696 3.381
H -1.423 -1.302 3.246
H -0.365 3.026 2.734
H 1.293 3.139 2.160
H 0.827 1.850 3.297
H 1.678 4.575 -1.095
H 1.975 2.976 -1.429
H -1.631 2.176 -3.294
H -1.045 0.813 -4.263
H -2.026 0.522 -2.801

Harmonic vibrations (cm^-1): 40, 48, 70, 77, 97, 109, 128, 136, 161, 165, 169, 175, 188, 199, 213, 222, 237, 249, 270, 277, 286, 300, 311, 317, 322, 365, 386, 391, 416, 435, 447, 484, 513, 547, 574, 577, 586, 650, 656, 678, 719, 721, 746, 817, 828, 844, 875, 952, 953, 964, 967, 989, 1000, 1005, 1018, 1032, 1046, 1048, 1050, 1060, 1064, 1154, 1189, 1227, 1245, 1248, 1264, 1291, 1349, 1357, 1367, 1392, 1394, 1395, 1403, 1419, 1430, 1460, 1473, 1476, 1481, 1482, 1488, 1490, 1491, 1496, 1497, 1508, 1512, 1530, 1584, 1596, 1662, 1740, 3032, 3033, 3042, 3047, 3057, 3058, 3101, 3104, 3119, 3133, 3134, 3136, 3140, 3141, 3144, 3150, 3160, 3167, 3506, 3602
Zero-point energy: 203.4 kcal/mol
Entropy at 298.15 K (vibrations below 60 cm^-1 counted as 60): 635.5 J/(mol K)
Rotational constants (GHz): 0.451, 0.269, 0.195

**CSc1c(C(C)=O)cc(O[C@@H](C)C(N)=O)c2c(C(N)=O)cccc12, C17H18N2O4S**

42
C17H18N2O4S
C 3.868 -0.517 2.736
S 3.413 1.029 1.912
C 1.932 0.505 1.090
C 2.037 -0.152 -0.112
C 3.388 -0.428 -0.722
C 3.906 0.601 -1.683
O 3.974 -1.458 -0.469
C 0.898 -0.627 -0.795
C -0.351 -0.411 -0.270
O -1.492 -0.915 -0.798
C -1.457 -1.384 -2.144
C -2.829 -1.954 -2.434
C -1.117 -0.264 -3.126
N -1.607 0.947 -2.803
O -0.477 -0.509 -4.134
C -0.521 0.355 0.922
C -1.805 0.708 1.427
C -3.070 0.566 0.629
N -4.012 -0.227 1.187
O -3.279 1.207 -0.390
C -1.918 1.348 2.640
C -0.772 1.696 3.379
C 0.475 1.431 2.879
C 0.637 0.766 1.638
H 4.780 -0.313 3.292
H 4.050 -1.293 1.996
H 3.084 -0.820 3.426
H 4.889 0.311 -2.044
H 3.211 0.692 -2.520
H 3.952 1.569 -1.187
H 1.031 -1.169 -1.721
H -0.694 -2.155 -2.260
H -2.863 -2.314 -3.460
H -3.036 -2.782 -1.760
H -3.588 -1.185 -2.300
H -2.143 1.109 -1.959
H -1.434 1.703 -3.439
H -4.868 -0.371 0.682
H -3.776 -0.844 1.940
H -2.898 1.621 3.006
H -0.880 2.200 4.329
H 1.363 1.729 3.418

Harmonic vibrations (cm^-1): 23, 37, 45, 61, 68, 81, 82, 103, 104, 121, 134, 150, 160, 172, 178, 193, 201, 229, 235, 243, 268, 291, 300, 316, 319, 325, 343, 376, 419, 450, 471, 484, 507, 522, 538, 573, 587, 591, 627, 631, 644, 648, 664, 683, 719, 726, 767, 776, 783, 789, 821, 828, 836, 866, 910, 933, 938, 986, 995, 1000, 1005, 1036, 1055, 1060, 1081, 1109, 1112, 1127, 1148, 1162, 1171, 1184, 1235, 1261, 1270, 1334, 1353, 1368, 1371, 1383, 1391, 1392, 1401, 1410, 1418, 1428, 1467, 1473, 1479, 1491, 1494, 1496, 1508, 1544, 1608, 1626, 1631, 1650, 1654, 1733, 1760, 1761, 3040, 3046, 3051, 3078, 3116, 3137, 3144, 3144, 3152, 3162, 3183, 3197, 3203, 3210, 3477, 3598, 3690, 3740
Zero-point energy: 205.7 kcal/mol
Entropy at 298.15 K (vibrations below 60 cm^-1 counted as 60): 686.4 J/(mol K)
Rotational constants (GHz): 0.304, 0.195, 0.133

**CSc1c([C@@H](C)[C@@H]2CCN[C@@H]3OCC[C@H]23)cnc2ccccc12, C19H24N2OS**

47
C19H24N2OS
C 2.845 -0.581 -2.011
S 1.866 -1.932 -1.310
C 1.504 -1.292 0.306
C 0.205 -1.001 0.678
C -0.989 -1.201 -0.228
C -1.589 -2.581 0.059
C -2.037 -0.078 -0.129
C -3.157 -0.269 -1.152
C -4.114 0.909 -1.126
N -3.378 2.124 -1.445
C -2.408 2.454 -0.417
O -1.631 3.547 -0.833
C -0.682 3.044 -1.784
C -0.502 1.547 -1.480
C -1.408 1.312 -0.262
C -0.003 -0.556 2.013
N 0.930 -0.357 2.910
C 2.213 -0.643 2.548
C 3.224 -0.452 3.519
C 4.525 -0.775 3.240
C 4.862 -1.318 1.982
C 3.901 -1.500 1.020
C 2.553 -1.145 1.268
H 2.237 0.310 -2.135
H 3.713 -0.359 -1.396
H 3.174 -0.930 -2.988
H -0.616 -1.208 -1.253
H -0.820 -3.350 -0.011
H -2.378 -2.832 -0.647
H -2.006 -2.616 1.068
H -2.510 -0.125 0.860
H -3.708 -1.185 -0.939
H -2.738 -0.361 -2.157
H -4.901 0.776 -1.867
H -4.598 0.959 -0.137
H -4.005 2.910 -1.562
H -2.876 2.742 0.533
H 0.231 3.621 -1.652
H -1.060 3.198 -2.794
H -0.816 0.943 -2.329
H 0.532 1.300 -1.247
H -0.832 1.533 0.638
H -1.016 -0.342 2.336
H 2.924 -0.057 4.480
H 5.294 -0.633 3.987
H 5.885 -1.602 1.778
H 4.158 -1.947 0.070

Harmonic vibrations (cm^-1): 23, 34, 47, 69, 91, 100, 108, 115, 136, 149, 177, 192, 193, 206, 231, 247, 264, 274, 318, 325, 388, 406, 413, 428, 439, 445, 495, 542, 546, 571, 573, 582, 629, 670, 674, 694, 723, 733, 739, 777, 808, 829, 835, 836, 876, 888, 899, 918, 929, 947, 950, 953, 974, 980, 986, 997, 1000, 1005, 1018, 1027, 1039, 1046, 1062, 1086, 1098, 1126, 1133, 1150, 1159, 1166, 1177, 1194, 1208, 1224, 1230, 1245, 1252, 1262, 1288, 1295, 1306, 1314, 1329, 1331, 1335, 1352, 1356, 1365, 1369, 1382, 1386, 1397, 1403, 1410, 1412, 1423, 1450, 1472, 1476, 1486, 1490, 1493, 1500, 1502, 1509, 1512, 1529, 1529, 1600, 1615, 1658, 2932, 2991, 2998, 3030, 3038, 3054, 3056, 3057, 3063, 3074, 3088, 3095, 3105, 3106, 3127, 3129, 3149, 3152, 3155, 3184, 3195, 3205, 3212, 3532
Zero-point energy: 252.0 kcal/mol
Entropy at 298.15 K (vibrations below 60 cm^-1 counted as 60): 619.7 J/(mol K)
Rotational constants (GHz): 0.433, 0.150, 0.146

**CSc1c([C@@H](C)SC)coc1C#C[C@@]1([Si](C)(C)C)CCCCN1, C18H29NOS2Si**

52
C18H29NOS2Si
C 2.596 0.993 1.371
S 2.402 -0.746 1.829
C 2.134 -1.458 0.254
C 2.970 -2.410 -0.427
C 4.254 -2.989 0.072
C 4.282 -4.511 -0.007
S 5.696 -2.374 -0.858
C 5.486 -0.606 -0.599
C 2.339 -2.662 -1.604
O 1.186 -1.952 -1.712
C 1.059 -1.227 -0.565
C -0.074 -0.410 -0.397
C -1.018 0.314 -0.161
C -2.200 1.154 0.066
Si -3.701 0.276 -0.732
C -3.795 -1.467 -0.075
C -5.248 1.230 -0.313
C -3.424 0.260 -2.579
C -2.422 1.347 1.577
C -1.297 2.166 2.203
C -1.135 3.492 1.466
C -0.942 3.254 -0.022
N -2.072 2.489 -0.551
H 2.723 1.542 2.302
H 1.704 1.348 0.861
H 3.473 1.131 0.744
H 4.385 -2.673 1.108
H 3.452 -4.928 0.562
H 5.216 -4.898 0.395
H 4.189 -4.845 -1.040
H 5.484 -0.374 0.465
H 6.331 -0.112 -1.072
H 4.563 -0.258 -1.058
H 2.585 -3.283 -2.446
H -4.638 -1.998 -0.520
H -2.884 -2.021 -0.306
H -3.931 -1.478 1.007
H -6.096 0.848 -0.884
H -5.120 2.285 -0.555
H -5.498 1.151 0.745
H -3.450 1.266 -3.001
H -2.462 -0.193 -2.825
H -4.203 -0.320 -3.076
H -2.501 0.373 2.062
H -3.370 1.873 1.711
H -0.366 1.595 2.148
H -1.505 2.339 3.259
H -0.284 4.049 1.861
H -2.028 4.103 1.612
H -0.898 4.201 -0.560
H 0.011 2.731 -0.185
H -1.958 2.381 -1.551

Harmonic vibrations (cm^-1): 15, 22, 25, 28, 38, 56, 80, 86, 90, 99, 122, 129, 132, 142, 146, 154, 163, 179, 181, 183, 192, 198, 207, 227, 231, 238, 251, 260, 269, 279, 316, 340, 370, 383, 394, 431, 445, 456, 472, 519, 539, 580, 588, 634, 638, 669, 683, 702, 703, 711, 725, 727, 746, 759, 764, 769, 783, 799, 840, 850, 866, 868, 870, 912, 940, 940, 958, 972, 977, 985, 990, 997, 1032, 1071, 1073, 1075, 1100, 1109, 1124, 1144, 1158, 1178, 1208, 1226, 1246, 1268, 1284, 1287, 1290, 1293, 1298, 1315, 1339, 1350, 1354, 1363, 1374, 1390, 1391, 1412, 1421, 1457, 1462, 1463, 1466, 1470, 1470, 1471, 1476, 1480, 1486, 1490, 1493, 1494, 1497, 1497, 1506, 1510, 1552, 1614, 2258, 2956, 3025, 3028, 3028, 3030, 3034, 3036, 3036, 3041, 3047, 3061, 3077, 3080, 3086, 3092, 3107, 3109, 3111, 3112, 3118, 3121, 3122, 3123, 3128, 3144, 3144, 3146, 3280, 3515
Zero-point energy: 272.7 kcal/mol
Entropy at 298.15 K (vibrations below 60 cm^-1 counted as 60): 771.5 J/(mol K)
Rotational constants (GHz): 0.386, 0.101, 0.090